A relaxed molecule, calculated positions (Å). Atoms in no particular order

atom,x (Å),y (Å),z (Å)
H1,1.637,0.384,0.951
C2,1.291,-1.905,-0.074
H3,-3.566,-0.449,0.658
H4,0.389,2.496,0.215
Br5,-2.642,-0.735,2.999
C6,-2.618,-0.369,1.160
O7,-0.312,0.095,1.136
H8,0.620,2.815,-2.195
H9,0.983,1.008,-2.402
H10,2.193,-1.804,0.533
C11,-1.509,-0.024,0.513
O12,0.952,-0.660,-0.670
C13,0.790,0.352,0.259
H14,-1.535,0.170,-0.551
H15,0.478,-2.276,0.549
C16,0.623,1.666,-0.440
H17,1.477,-2.597,-0.889
C18,0.748,1.838,-1.754

Bonds of each atom but hydrogen, with their lengths:
C2: H10 1.092, O12 1.421, H15 1.089, H17 1.085
Br5: C6 1.875
C6: H3 1.076, Br5 1.875, C11 1.329
O7: C11 1.355, C13 1.432
C11: C6 1.329, O7 1.355, H14 1.082
O12: C2 1.421, C13 1.383
C13: H1 1.094, O7 1.432, O12 1.383, C16 1.498
C16: H4 1.083, C13 1.498, C18 1.331
C18: H8 1.080, H9 1.079, C16 1.331

Double bonds: C6=C11, C16=C18

SMILES: C=C[C@H](OC)O/C=C\Br

Atoms in the order of the SMILES: C18, C16, C13, O12, C2, O7, C11, C6, Br5